## Enthalpies of homolysis (computed, isolated molecules, 298.15 K, from a machine-learned potential, ±2 kJ/mol)

### Fc1cocc1F

bond,radicals formed,enthalpy of homolysis (kJ/mol)
C-F,[F] + Fc1[c]coc1,526.0
C-H,Fc1[c]occ1F + [H],509.3

### N#Cc1ccoc1

bond,radicals formed,enthalpy of homolysis (kJ/mol)
C-C,[C]#N + [c]1ccoc1,586.9
C-H,N#Cc1[c]coc1 + [H],509.4
C-H,N#Cc1c[c]oc1 + [H],506.0
C-H,N#Cc1[c]occ1 + [H],507.9

### N#Cc1cocc1-c1ccccc1

bond,radicals formed,enthalpy of homolysis (kJ/mol)
C-C,[C]#N + [c]1cocc1-c1ccccc1,586.9
C-C,N#Cc1[c]coc1 + [c]1ccccc1,530.9
C-H,N#Cc1[c]occ1-c1ccccc1 + [H],506.5
C-H,N#Cc1co[c]c1-c1ccccc1 + [H],505.6
C-H,N#Cc1cocc1-c1[c]cccc1 + [H],471.4
C-H,N#Cc1cocc1-c1c[c]ccc1 + [H],472.2
C-H,N#Cc1cocc1-c1cc[c]cc1 + [H],473.2

### N#Cc1cocc1C(F)(F)F

bond,radicals formed,enthalpy of homolysis (kJ/mol)
C-C,[C]#N + FC(F)(F)c1[c]coc1,579.6
C-C,N#Cc1[c]coc1 + F[C](F)F,484.6
C-F,N#Cc1cocc1[C](F)F + [F],504.9
C-H,N#Cc1[c]occ1C(F)(F)F + [H],511.0
C-H,N#Cc1co[c]c1C(F)(F)F + [H],512.1

### N#Cc1cocc1C(N)=O

bond,radicals formed,enthalpy of homolysis (kJ/mol)
C-C,[C]#N + NC(=O)c1[c]coc1,586.9
C-C,N#Cc1[c]coc1 + N[C]=O,460.4
C-N,N#Cc1cocc1[C]=O + [NH2],425.4
C-H,N#Cc1[c]occ1C(N)=O + [H],507.6
C-H,N#Cc1co[c]c1C(N)=O + [H],513.4
N-H,N#Cc1cocc1C([NH])=O + [H],476.5

### N#Cc1cocc1CN

bond,radicals formed,enthalpy of homolysis (kJ/mol)
C-C,[C]#N + NCc1[c]coc1,591.3
C-C,N#Cc1[c]coc1 + [CH2]N,440.3
C-N,[CH2]c1cocc1C#N + [NH2],312.9
C-H,N#Cc1[c]occ1CN + [H],505.5
C-H,N#Cc1co[c]c1CN + [H],505.9
C-H,N#Cc1cocc1[CH]N + [H],343.6
N-H,N#Cc1cocc1C[NH] + [H],425.5

### N#Cc1cocc1CO

bond,radicals formed,enthalpy of homolysis (kJ/mol)
C-C,[C]#N + OCc1[c]coc1,588.7
C-C,N#Cc1[c]coc1 + [CH2]O,452.4
C-O,[CH2]c1cocc1C#N + [OH],342.8
C-H,N#Cc1[c]occ1CO + [H],506.2
C-H,N#Cc1co[c]c1CO + [H],508.0
C-H,N#Cc1cocc1[CH]O + [H],353.1
O-H,N#Cc1cocc1C[O] + [H],441.8